Computed geometry (gas phase, Å, at the energy minimum)

44
C15H24N2O2S
H -2.360 0.786 -0.918
O 3.450 -4.410 -0.272
C -1.039 2.452 -0.587
H 0.761 -4.327 -0.333
H -1.502 0.327 -3.067
C -1.460 4.414 0.929
H 2.267 -2.060 -0.184
N -1.177 -0.817 0.594
H -1.635 -3.307 0.539
H 0.161 0.522 -2.554
H 0.193 2.777 -3.105
H 3.850 -5.949 2.037
S -1.066 4.949 -1.784
C 4.204 -4.924 1.943
C 0.470 -3.305 -0.110
C -0.633 -3.166 0.933
H 4.179 -4.454 2.923
C -0.564 0.022 -0.135
H -2.577 3.118 -1.913
H 0.043 2.605 -0.486
C -0.414 -1.735 1.410
H -2.987 5.211 -0.378
H -0.391 4.564 1.098
H -0.720 -1.572 2.442
C 3.345 -4.212 0.927
C -0.837 0.955 -2.477
H 0.529 0.079 -0.145
H 0.184 -2.813 -1.039
C -1.487 3.200 -1.836
H -1.980 4.729 1.837
H -0.469 -3.859 1.758
C -1.910 5.307 -0.220
H -2.810 2.769 0.568
H -1.350 2.553 -3.919
H 2.447 -3.076 2.389
H -1.698 6.353 -0.006
C -1.732 2.931 0.674
C 1.609 -2.535 0.543
O 1.005 -1.546 1.360
C -1.292 0.996 -0.997
H -1.409 2.340 1.533
H 5.225 -4.954 1.573
N 2.408 -3.367 1.428
C -0.830 2.423 -2.972
SMILES: CC(=O)N[C@H]1CC[C@H](/N=C/[C@@H]2CC[C@@H]3SCCC[C@@H]23)O1

44
C15H24N2O2S
H 1.207 2.404 1.935
H -1.323 -0.921 -0.074
H 0.428 -2.511 0.873
H -2.956 2.319 -1.145
H 0.473 -2.294 3.918
H 0.086 -0.125 -5.520
H -1.026 1.476 2.678
C 2.223 -3.060 1.902
C -2.728 1.502 -1.829
C 0.258 -1.864 2.936
C 1.606 1.458 1.566
C -1.053 1.461 -4.556
C -1.650 0.100 -0.284
H 0.609 -0.259 0.727
O -1.591 2.553 -4.635
H -2.918 -0.653 -1.848
C -0.554 0.718 -5.771
H 0.629 0.078 3.744
H 3.741 1.075 1.976
N -1.843 0.833 0.963
H -3.801 0.109 -0.507
C -2.910 0.163 -1.126
H 0.219 -3.810 2.037
C 2.771 0.976 2.462
H -0.797 2.489 -2.125
H -0.014 1.414 -6.406
C 0.717 -2.853 1.868
H 2.541 -3.790 1.159
C -1.234 1.491 -2.116
H -3.305 1.626 -2.740
H -1.415 0.353 -6.329
H 2.879 -0.785 3.767
H 2.539 -3.422 2.883
N -0.909 0.823 -3.367
S 3.123 -1.543 1.511
C 2.446 -0.477 2.815
C -0.853 0.912 1.758
C 0.916 -0.491 2.849
H -0.827 -1.742 2.883
O -0.636 0.721 -1.085
C 0.528 0.349 1.624
H 1.914 1.620 0.536
H 2.809 1.559 3.383
H -0.315 0.015 -3.293
SMILES: CC(=O)N[C@H]1CC[C@H](/N=C\[C@H]2CC[C@@H]3SCCC[C@H]23)O1

44
C15H21N3O4S
C 4.692 -0.224 0.848
H -2.611 -2.355 -1.297
C -1.260 0.406 0.274
H -3.862 1.971 -0.255
H 4.356 1.695 4.179
C 5.798 -0.085 1.681
H -1.286 1.166 1.056
C 5.676 0.606 2.879
H -1.734 2.904 -0.860
H 1.324 -2.305 -0.524
N -3.561 1.039 -0.476
H -1.953 -1.906 -2.799
H 6.532 0.714 3.531
H 0.463 1.428 -2.282
H -5.964 1.425 0.263
H 4.780 -0.763 -0.087
C 0.007 1.691 -1.330
N -1.971 -2.581 -2.052
H -5.987 -0.119 1.139
C -5.801 0.353 0.177
H -1.797 2.224 -2.485
O -0.653 -4.273 -0.827
H 0.566 2.519 -0.901
H -0.196 -1.937 0.312
C -2.190 0.805 -0.866
C 4.449 1.160 3.244
C 0.110 0.462 -0.396
C 3.464 0.328 1.208
H -1.516 -0.552 0.720
O -4.060 -1.160 -0.444
O 0.218 -3.216 -2.911
H 2.508 -0.406 -0.611
H -6.506 -0.063 -0.539
C 2.319 0.157 0.306
C -4.407 0.002 -0.269
S -0.503 -3.143 -1.683
H -2.202 0.000 -1.597
N 1.170 0.642 0.570
C -1.492 2.023 -1.460
H 2.388 1.444 2.683
O 0.292 -0.662 -1.274
H 6.747 -0.515 1.395
C 3.347 1.024 2.415
C 0.309 -1.922 -0.652
SMILES: CC(=O)N[C@H]1CC[C@](/N=C/c2ccccc2)(OCS(N)(=O)=O)C1

44
C15H21N3O4S
H -0.004 -1.727 -1.585
H -3.888 3.889 -2.923
C -0.440 -1.996 -0.625
C -0.700 -0.679 0.155
C -2.900 0.220 -0.340
C 3.479 -2.178 4.101
O 1.721 2.590 -1.672
H 0.008 -3.535 0.842
C 2.788 -1.531 2.931
H 2.876 0.707 -0.411
C 1.196 -1.770 1.109
H 1.265 -3.370 -0.389
C -0.058 1.632 -0.031
C -3.450 2.172 -1.716
H -2.440 3.153 -4.793
C -2.722 0.984 -1.596
S 1.522 2.446 -0.267
H 0.291 0.011 2.012
O 2.995 -0.363 2.626
H 4.552 -2.130 3.936
N 1.936 -2.312 2.225
H -4.091 2.485 -0.901
H 3.255 -1.604 4.997
C -1.838 1.340 -3.813
N 2.678 1.441 0.250
H -1.390 -0.367 -2.605
C 0.549 -2.819 0.217
N -2.110 -0.475 0.383
H -0.662 -1.470 2.145
C -2.529 2.545 -3.904
C -1.931 0.564 -2.666
H -1.373 -2.525 -0.803
C 0.007 -0.902 1.497
C -3.340 2.960 -2.854
H 2.659 1.131 1.216
H -1.218 1.010 -4.634
H 1.735 -3.241 2.549
H 3.184 -3.215 4.251
H 1.892 -1.171 0.522
H -0.265 1.638 1.038
H -0.781 2.270 -0.545
O 1.478 3.571 0.608
H -3.917 0.278 0.049
O -0.020 0.343 -0.586
SMILES: CC(=O)N[C@H]1CC[C@](/N=C\c2ccccc2)(OCS(N)(=O)=O)C1

44
C15H21N3O4S
H -0.996 0.801 5.038
H 2.929 -1.219 -0.121
C -0.149 1.328 -0.233
C -2.628 1.328 -3.631
H -0.841 -2.037 -3.014
C -1.358 -0.233 3.218
C -1.439 0.615 0.175
C -2.709 -1.067 -3.424
C -0.750 -0.163 4.598
H -0.181 -1.598 -0.913
N 3.635 0.781 2.840
N -0.479 -0.435 2.204
H 2.787 1.326 2.769
H 3.956 0.229 -0.067
C -0.612 0.098 -3.120
H -3.265 -1.993 -3.450
H -1.207 -0.934 5.215
C 0.860 0.068 -2.873
H 0.903 -1.775 0.465
O 1.972 0.560 0.430
H -3.123 2.271 -3.815
C -3.356 0.143 -3.645
C 0.214 -1.095 -0.034
H 0.223 1.940 0.586
O 4.808 -1.253 2.087
C 3.097 -0.267 0.383
H 0.330 -0.299 4.592
O -2.558 -0.109 3.028
H -4.419 0.162 -3.836
C -1.342 -1.090 -3.170
C -1.261 1.305 -3.380
C 0.899 0.219 -0.469
H 1.475 -0.018 -3.769
H -0.698 2.228 -3.379
C -0.954 -0.669 0.852
H 4.462 1.295 2.573
H 0.472 -0.687 2.431
N 1.508 0.120 -1.780
O 2.381 -1.318 2.649
H -2.027 0.347 -0.705
H -1.745 -1.420 0.882
H -2.067 1.204 0.838
H -0.263 1.969 -1.102
S 3.515 -0.656 2.078
SMILES: CC(=O)N[C@H]1CC[C@@](/N=C\c2ccccc2)(OCS(N)(=O)=O)C1